Conformers (computed, gas phase, atoms numbered as in the SMILES, hydrogens last, machine-learned potential, ±0.4 kJ/mol)

**CC(=O)Nc1cc2cccc(S(C)(=O)=O)c2[nH]1**

conformer: shape | ΔE (kJ/mol)
1: C1-C2-N4-C5 177°; C2-N4-C5-C6 -180°; C10-C11-S12-C13 -92°; hydrogen bond N17-H···O3 2.07 Å; hydrogen bond N17-H···O15 2.25 Å | 0.00
2: C1-C2-N4-C5 -178°; C2-N4-C5-C6 179°; C10-C11-S12-C13 -93°; hydrogen bond N17-H···O3 2.06 Å; hydrogen bond N17-H···O14 2.26 Å | 0.06
3: C1-C2-N4-C5 177°; C2-N4-C5-C6 1°; C10-C11-S12-C13 -84°; hydrogen bond N17-H···O14 2.09 Å | 10.31
4: C1-C2-N4-C5 -7°; C2-N4-C5-C6 -109°; C10-C11-S12-C13 88°; hydrogen bond N17-H···O14 2.14 Å | 15.96
5: C1-C2-N4-C5 0°; C2-N4-C5-C6 1°; C10-C11-S12-C13 83°; hydrogen bond N17-H···O15 2.08 Å | 19.09

**CC(=O)Nc1cc2cccc([N+](=O)[O-])c2[nH]1**

1: C1-C2-N4-C5 -179°; C2-N4-C5-C6 -180°; C10-C11-N12-O13 0°; hydrogen bond N16-H···O3 2.06 Å | 0.00
2: C1-C2-N4-C5 178°; C2-N4-C5-C6 1°; C10-C11-N12-O13 0°; hydrogen bond N16-H···O14 2.12 Å | 11.89
3: C1-C2-N4-C5 0°; C2-N4-C5-C6 0°; C10-C11-N12-O13 0°; hydrogen bond N16-H···O14 2.12 Å | 21.11
4: C1-C2-N4-C5 1°; C2-N4-C5-C6 180°; C10-C11-N12-O13 180°; hydrogen bond N16-H···O13 2.10 Å | 23.28

**CC(=O)Nc1cccc2cc(C#N)[nH]c12**

1: C1-C2-N4-C5 -177°; C2-N4-C5-C6 156°; hydrogen bond N14-H···O3 1.84 Å | 0.00
2: C1-C2-N4-C5 177°; C2-N4-C5-C6 -27° | 23.55